**Conformers (computed, isolated molecules, atoms numbered as in the SMILES, hydrogens last, from a machine-learned potential, ±0.1 kcal/mol)**

O[C@@H]([C@@H]1CC[C@H]2OCCC[C@H]2N1)n1ncnn1

| conformer | shape | energy above the lowest (kcal/mol) |
| --- | --- | --- |
| 1 | H18-O1-C2-C3 -29°; O1-C2-C3-C4 173°; O1-C2-N13-N14 -65°; C2 on C3 equatorial; O7 on C6 equatorial; C10 on C11 axial; C5 on C6 axial; N12 on C11 equatorial; hydrogen bond O1-H···N12 2.06 Å; hydrogen bond N12-H···N14 2.28 Å | 0.00 |
| 2 | H18-O1-C2-C3 -29°; O1-C2-C3-C4 173°; O1-C2-N13-N14 117°; C2 on C3 equatorial; O7 on C6 equatorial; C10 on C11 axial; C5 on C6 axial; N12 on C11 equatorial; hydrogen bond O1-H···N12 2.07 Å; hydrogen bond N12-H···N17 2.26 Å | 0.39 |
| 3 | H18-O1-C2-C3 -29°; O1-C2-C3-C4 172°; O1-C2-N13-N14 -65°; hydrogen bond O1-H···N12 2.07 Å; hydrogen bond N12-H···N14 2.28 Å | 4.04 |
| 4 | H18-O1-C2-C3 -179°; O1-C2-C3-C4 56°; O1-C2-N13-N14 44°; C2 on C3 equatorial; O7 on C6 equatorial; C10 on C11 axial; C5 on C6 axial; N12 on C11 equatorial | 4.14 |
| 5 | H18-O1-C2-C3 -29°; O1-C2-C3-C4 173°; O1-C2-N13-N14 114°; hydrogen bond O1-H···N12 2.08 Å; hydrogen bond N12-H···N17 2.27 Å | 4.36 |

O=CCC=C=CC1CC1

| conformer | shape | energy above the lowest (kcal/mol) |
| --- | --- | --- |
| 1 | O1-C2-C3-C4 118°; C2-C3-C4-C5 104°; C5-C6-C7-C8 145° | 0.00 |
| 2 | O1-C2-C3-C4 -4°; C2-C3-C4-C5 -133°; C5-C6-C7-C8 146° | 0.03 |
| 3 | O1-C2-C3-C4 119°; C2-C3-C4-C5 107°; C5-C6-C7-C8 80° | 0.28 |
| 4 | O1-C2-C3-C4 119°; C2-C3-C4-C5 108°; C5-C6-C7-C8 78° | 0.28 |
| 5 | O1-C2-C3-C4 -5°; C2-C3-C4-C5 -131°; C5-C6-C7-C8 -82° | 0.31 |

N#CC[C@@H](O)[C@@H](O)CCc1ccccc1

| conformer | shape | energy above the lowest (kcal/mol) |
| --- | --- | --- |
| 1 | C2-C3-C4-O5 -60°; C3-C4-O5-H19 58°; C3-C4-C6-O7 51°; C4-C6-O7-H21 177°; C4-C6-C8-C9 160° | 0.00 |
| 2 | C2-C3-C4-O5 64°; C3-C4-O5-H19 -71°; C3-C4-C6-O7 176°; C4-C6-O7-H21 51°; C4-C6-C8-C9 -179° | 0.55 |
| 3 | C2-C3-C4-O5 -177°; C3-C4-O5-H19 168°; C3-C4-C6-O7 -172°; C4-C6-O7-H21 -90°; C4-C6-C8-C9 -176°; hydrogen bond O5-H···O7 2.19 Å | 0.56 |
| 4 | C2-C3-C4-O5 159°; C3-C4-O5-H19 82°; C3-C4-C6-O7 -63°; C4-C6-O7-H21 -175°; C4-C6-C8-C9 64°; hydrogen bond O5-H···O7 2.16 Å | 0.62 |
| 5 | C2-C3-C4-O5 67°; C3-C4-O5-H19 -151°; C3-C4-C6-O7 66°; C4-C6-O7-H21 -174°; C4-C6-C8-C9 -61° | 1.72 |

N#CC[C@@H](O)[C@H](O)CCc1ccccc1

| conformer | shape | energy above the lowest (kcal/mol) |
| --- | --- | --- |
| 1 | C2-C3-C4-O5 -76°; C3-C4-O5-H19 168°; C3-C4-C6-O7 -179°; C4-C6-O7-H21 155°; C4-C6-C8-C9 170°; hydrogen bond O5-H···O7 2.21 Å | 0.00 |
| 2 | C2-C3-C4-O5 169°; C3-C4-O5-H19 83°; C3-C4-C6-O7 -69°; C4-C6-O7-H21 -176°; C4-C6-C8-C9 -75°; hydrogen bond O5-H···O7 2.12 Å | 0.01 |
| 3 | C2-C3-C4-O5 -62°; C3-C4-O5-H19 58°; C3-C4-C6-O7 -179°; C4-C6-O7-H21 43°; C4-C6-C8-C9 176°; hydrogen bond O7-H···O5 2.21 Å | 0.62 |
| 4 | C2-C3-C4-O5 163°; C3-C4-O5-H19 160°; C3-C4-C6-O7 -165°; C4-C6-O7-H21 -86°; C4-C6-C8-C9 54°; hydrogen bond O5-H···O7 2.08 Å | 0.74 |
| 5 | C2-C3-C4-O5 174°; C3-C4-O5-H19 79°; C3-C4-C6-O7 -62°; C4-C6-O7-H21 -169°; C4-C6-C8-C9 -63°; hydrogen bond O5-H···O7 2.23 Å | 0.90 |

O=[N+]([O-])/C=C/C=C/C1CCC1

| conformer | shape | energy above the lowest (kcal/mol) |
| --- | --- | --- |
| 1 | O1-N2-C4-C5 -180°; C4-C5-C6-C7 180°; C6-C7-C8-C9 129° | 0.00 |
| 2 | O1-N2-C4-C5 0°; C4-C5-C6-C7 -180°; C6-C7-C8-C9 -132° | 0.93 |
| 3 | O1-N2-C4-C5 -179°; C4-C5-C6-C7 180°; C6-C7-C8-C9 53° | 1.91 |
| 4 | O1-N2-C4-C5 0°; C4-C5-C6-C7 30°; C6-C7-C8-C9 128° | 3.18 |
| 5 | O1-N2-C4-C5 -180°; C4-C5-C6-C7 180°; C6-C7-C8-C9 -50° | 3.56 |

O=[N+]([O-])/C=C\C=C\C1CCC1

| conformer | shape | energy above the lowest (kcal/mol) |
| --- | --- | --- |
| 1 | O1-N2-C4-C5 175°; C4-C5-C6-C7 -179°; C6-C7-C8-C9 129° | 0.00 |
| 2 | O1-N2-C4-C5 -1°; C4-C5-C6-C7 -180°; C6-C7-C8-C9 131° | 0.94 |
| 3 | O1-N2-C4-C5 176°; C4-C5-C6-C7 -180°; C6-C7-C8-C9 6° | 1.27 |
| 4 | O1-N2-C4-C5 179°; C4-C5-C6-C7 -178°; C6-C7-C8-C9 49° | 1.65 |
| 5 | O1-N2-C4-C5 35°; C4-C5-C6-C7 37°; C6-C7-C8-C9 -131° | 6.14 |